Calculated geometry (isolated molecules, Å, at the energy minimum)

CN(C)C[C@H](CO)c1ccc(C#N)cc1, C12H16N2O:

Rotational constants (GHz): 1.471, 0.264, 0.254

31
C12H16N2O
H -1.432 0.579 -0.950
C 0.853 -1.875 -0.053
H 1.495 1.795 -1.520
H -2.286 -2.564 -2.606
C 1.744 1.653 2.329
H -2.088 -0.819 -2.862
C -3.262 -1.351 -0.525
C 2.835 3.850 2.354
C 1.560 1.757 -0.440
C 0.406 -0.481 -0.522
H 0.734 -2.583 -0.877
H 1.823 1.620 3.406
C 2.235 2.762 1.636
O 0.146 -2.334 1.084
H 2.528 3.672 -0.285
H -3.810 -2.234 -0.845
C 2.143 2.813 0.246
H -0.750 -2.496 0.761
C -1.717 -1.689 -2.300
H 0.782 -0.255 2.166
H -0.675 -1.852 -2.567
H -1.363 -0.174 0.643
N -1.854 -1.501 -0.864
H -3.371 -1.245 0.553
C -1.116 -0.327 -0.409
H -3.709 -0.470 -1.007
C 1.160 0.606 1.633
N 3.318 4.730 2.932
C 1.062 0.645 0.238
H 0.701 -0.381 -1.569
H 1.907 -1.853 0.219

CN(C)C[C@H](Cl)CO, C5H12ClNO:

Rotational constants (GHz): 2.327, 1.047, 0.853

20
C5H12ClNO
C 0.022 0.792 -2.054
H -0.964 0.458 -2.372
H 0.109 1.858 -2.255
C 0.055 -0.874 -0.346
C -1.401 -0.494 1.700
H 0.928 -1.434 -0.711
O -1.245 0.906 1.751
H -2.264 -0.788 1.092
N 0.186 0.555 -0.627
H 1.555 2.118 -0.436
Cl -0.332 -2.936 1.312
H 0.712 -0.889 1.729
H 0.780 0.263 -2.648
H -0.965 1.167 0.860
H -0.821 -1.245 -0.880
H 1.578 0.961 0.891
C -0.156 -1.162 1.135
H 2.311 0.527 -0.671
C 1.481 1.061 -0.188
H -1.571 -0.843 2.717

COC(=O)[C@H](CO)CC(C)=O, C7H12O4:

Rotational constants (GHz): 1.599, 0.676, 0.546

23
C7H12O4
H 0.315 0.319 4.099
C 0.886 1.724 -0.601
H -1.323 -0.077 3.557
H -1.332 -2.395 -2.389
C -0.287 -0.403 3.556
H 1.612 2.310 -0.033
H -1.303 -0.928 -3.352
O -0.209 1.651 1.947
C 0.172 0.595 1.495
H -0.133 -2.221 -3.701
C -0.674 -1.704 -2.915
C -0.310 -0.498 -0.688
C 0.668 0.380 0.087
H -0.614 2.674 0.117
O 0.191 -0.536 2.211
H -1.206 0.071 -0.944
H 1.293 1.551 -1.595
O -0.320 2.445 -0.770
C 0.294 -1.064 -1.957
H -0.634 -1.349 -0.083
H 1.622 -0.147 0.146
O 1.483 -1.009 -2.182
H -0.193 -1.390 3.994

COC(=O)[C@H](CO)CC1CC1, C8H14O3:

Rotational constants (GHz): 1.299, 0.831, 0.591

25
C8H14O3
H 0.831 -1.949 -0.688
H 1.229 -1.736 1.744
C -1.006 -0.936 -0.720
C 1.225 0.122 -0.281
H -0.272 -0.821 1.914
H 1.646 1.026 2.309
O -2.052 -1.089 -0.133
C 0.233 -1.591 1.328
H 2.208 -0.073 0.157
C 1.533 2.514 0.664
O -0.436 -2.831 1.441
C 0.969 1.688 1.788
O -0.941 -0.561 -2.004
C 0.366 -1.139 -0.120
H -0.369 1.602 0.042
H -1.350 -2.662 1.192
H 1.381 0.306 -1.344
H 0.201 2.128 2.405
C -2.212 -0.354 -2.633
H 2.582 2.399 0.436
H -1.986 -0.068 -3.653
H -2.798 -1.268 -2.610
C 0.635 1.350 0.363
H -2.760 0.434 -2.123
H 1.144 3.511 0.524

COC(=O)[C@H](CO)C[C@@H]1CO1, C7H12O4:

Rotational constants (GHz): 1.966, 0.684, 0.562

23
C7H12O4
C 2.721 0.236 -1.883
C -2.354 1.156 2.616
H -1.497 1.274 3.273
H 2.494 -0.020 -2.910
O 2.405 -0.785 -0.928
C -0.187 -1.595 0.311
O -2.033 0.268 1.538
H -0.963 -2.047 0.924
H 1.063 -2.272 -0.977
H -1.688 -0.579 -0.813
H 0.187 -0.402 -2.265
C -0.741 -0.315 -0.340
C 1.617 0.426 -0.946
H 0.655 -1.342 0.962
O 0.198 -2.548 -0.653
H 1.782 1.057 -0.083
H -2.642 2.129 2.229
O -0.473 1.746 0.899
H -3.179 0.690 3.140
H -0.181 1.234 -1.722
H 3.666 0.732 -1.711
C 0.195 0.263 -1.400
C -1.044 0.695 0.739

COC(=O)[C@H](CO)CF, C5H9FO3:

Rotational constants (GHz): 1.992, 1.292, 0.933

18
C5H9FO3
H -0.010 -1.741 1.490
H -2.098 -0.918 0.173
C -0.077 0.606 0.123
O -1.883 -1.719 -0.319
H 1.187 3.547 -0.034
O -1.105 0.785 0.739
H -0.440 -2.344 -1.576
O 0.774 1.582 -0.187
C 0.399 2.880 0.296
C 0.797 -1.614 0.774
H -1.092 -0.754 -1.976
H 1.126 -2.588 0.413
H 0.330 2.869 1.379
H 1.210 -0.602 -1.063
F 1.865 -1.017 1.429
H -0.559 3.174 -0.123
C -0.789 -1.404 -1.149
C 0.366 -0.742 -0.389